# Torsional energies, calculated (gas phase, the rest relaxed at each angle, atoms numbered as in the SMILES, hydrogens last, ±0.4 kJ/mol)

## O/C=C/c1cccs1

C2-C3-C4-C5 angle (degrees): relative energy (kJ/mol)
-120: 7
-60: 6
0: 4
60: 6
120: 7
180: 0

## N=C/C=C/[SiH3]

N1-C2-C3-C4 angle (degrees): relative energy (kJ/mol)
-120: 18
-60: 16
0: 11
60: 16
120: 18
180: 0

## C=NCS(C)(=O)=O

C1-N2-C3-S4 angle (degrees): relative energy (kJ/mol)
-120: 1
-60: 8
0: 15
60: 8
120: 1
180: 13